# Heats of reaction (computed, isolated molecules, 298.15 K, from a machine-learned potential, ±0.03 eV)

{"reaction": "CC(C)C=COC(CO)C(C)Cl = C=CC(CO)OC=CC(C)C + hydrogen chloride (Cl)", "type": "reverse of the addition of hydrogen chloride to the C=C bond", "reaction_enthalpy_ev": 0.697, "delta_g_ev": 0.198}